# Computed conformers (isolated molecules, atoms numbered as in the SMILES, hydrogens last, machine-learned potential, ±0.4 kJ/mol)

## C=CCC[P@@H]C#CC

conformer: shape, energy above the lowest (kJ/mol)
1: C1-C2-C3-C4 115°; C2-C3-C4-P5 -67°; C3-C4-P5-C6 -48°, 0.00
2: C1-C2-C3-C4 114°; C2-C3-C4-P5 -67°; C3-C4-P5-C6 -48°, 0.04
3: C1-C2-C3-C4 117°; C2-C3-C4-P5 177°; C3-C4-P5-C6 -52°, 0.19
4: C1-C2-C3-C4 -116°; C2-C3-C4-P5 -179°; C3-C4-P5-C6 73°, 2.55
5: C1-C2-C3-C4 119°; C2-C3-C4-P5 178°; C3-C4-P5-C6 73°, 2.60

## C=CCC[P@@H][C@@H]1CO1

1: C1-C2-C3-C4 119°; C2-C3-C4-P5 -65°; C3-C4-P5-C6 89°; C4-P5-C6-C7 122°, 0.00
2: C1-C2-C3-C4 -118°; C2-C3-C4-P5 -178°; C3-C4-P5-C6 -54°; C4-P5-C6-C7 141°, 0.83
3: C1-C2-C3-C4 117°; C2-C3-C4-P5 -179°; C3-C4-P5-C6 -54°; C4-P5-C6-C7 141°, 1.19
4: C1-C2-C3-C4 118°; C2-C3-C4-P5 -179°; C3-C4-P5-C6 -166°; C4-P5-C6-C7 129°, 1.80
5: C1-C2-C3-C4 -118°; C2-C3-C4-P5 -177°; C3-C4-P5-C6 -167°; C4-P5-C6-C7 130°, 2.00

## C=CCC[P@@H][C@H]1CO1

1: C1-C2-C3-C4 119°; C2-C3-C4-P5 177°; C3-C4-P5-C6 76°; C4-P5-C6-C7 -155°, 0.00
2: C1-C2-C3-C4 128°; C2-C3-C4-P5 -60°; C3-C4-P5-C6 -43°; C4-P5-C6-C7 -141°, 0.51
3: C1-C2-C3-C4 -116°; C2-C3-C4-P5 179°; C3-C4-P5-C6 76°; C4-P5-C6-C7 -155°, 0.58
4: C1-C2-C3-C4 -120°; C2-C3-C4-P5 65°; C3-C4-P5-C6 -176°; C4-P5-C6-C7 -150°, 1.31
5: C1-C2-C3-C4 117°; C2-C3-C4-P5 -178°; C3-C4-P5-C6 -172°; C4-P5-C6-C7 -149°, 2.31

## C=CCC[P@@H][S@](C)=O

1: C1-C2-C3-C4 116°; C2-C3-C4-P5 176°; C3-C4-P5-S6 77°; C4-P5-S6-C7 160°, 0.00
2: C1-C2-C3-C4 -121°; C2-C3-C4-P5 65°; C3-C4-P5-S6 -167°; C4-P5-S6-C7 164°, 0.38
3: C1-C2-C3-C4 -121°; C2-C3-C4-P5 63°; C3-C4-P5-S6 76°; C4-P5-S6-C7 160°, 0.45
4: C1-C2-C3-C4 118°; C2-C3-C4-P5 -179°; C3-C4-P5-S6 -161°; C4-P5-S6-C7 163°, 1.26
5: C1-C2-C3-C4 118°; C2-C3-C4-P5 66°; C3-C4-P5-S6 81°; C4-P5-S6-C7 161°, 1.74